Computed molecules in contact (isolated molecules, best geometry found, against the relaxed molecules far apart, machine-learned potential, ±0.4 kJ/mol)

| pair | energy gained on contact (kJ/mol) | closest contact |
| --- | --- | --- |
| CC#CCCN with CN | 14.3 | H···H 2.42 Å |
| N=C(S)CCN with Cc1ccccc1 | 15.4 | H···H 2.47 Å |
| C#CCl with CC(=O)O | 16.0 | H···O 2.15 Å |
| CSCSSC with CC#N | 19.3 | H···N 2.54 Å |
| C=C/C(C)=N/C with C=O | 19.7 | H···O 2.61 Å |
| CC(C)/C=C/Br with Oc1ccccc1 | 19.8 | H···C 2.71 Å |
| N=C(N)CF with Nc1ccccc1 | 31.0 | N···H 2.11 Å |
| OCC(=S)Cl with CN(C)C | 32.2 | H···N 1.80 Å |
| C[C@@H](C#N)CN with CC(N)=O | 38.4 | H···O 2.07 Å |
| CCCB(O)O with CNC | 42.9 | H···N 1.83 Å |
| [SH-] with C=O | 47.7 | S···H 2.88 Å |
| c1ccncc1 with CC(=O)O | 50.4 | N···H 1.75 Å |